A relaxed molecule, computed positions (Å). Atoms in no particular order

atom x y z
C1 0.248 -0.635 1.871
C2 1.439 -1.406 1.330
H3 -1.449 -2.042 2.041
H4 0.832 -3.344 1.993
H5 2.035 -2.569 3.011
H6 1.081 1.323 -4.032
H7 -2.691 -1.549 0.190
C8 -0.274 0.841 -2.467
H9 0.884 2.590 -2.811
C10 -1.780 -0.979 0.320
H11 -2.161 -0.201 -1.510
C12 -1.048 -1.257 1.416
H13 1.848 1.168 -2.425
H14 0.285 -0.662 2.962
H15 0.481 0.057 -0.662
O16 2.107 -0.982 0.408
C17 -0.394 0.651 -0.954
C18 -0.284 1.998 -0.274
C19 0.972 1.516 -2.970
O20 -1.152 0.465 -3.212
H21 0.673 2.497 -0.366
H22 0.337 0.402 1.559
C23 -1.270 2.560 0.419
N24 -1.617 -0.045 -0.676
H25 2.526 -3.245 1.439
C26 1.734 -2.733 1.976
H27 -1.137 3.523 0.889
H28 -2.221 2.058 0.532

Bonds of each atom but hydrogen, with their lengths:
C1: C2 1.518, C12 1.508, H14 1.092, H22 1.087
C2: C1 1.518, O16 1.215, C26 1.505
C8: C17 1.530, C19 1.504, O20 1.211
C10: H7 1.082, C12 1.347, N24 1.375
C12: C1 1.508, H3 1.081, C10 1.347
O16: C2 1.215
C17: C8 1.530, H15 1.097, C18 1.513, N24 1.434
C18: C17 1.513, H21 1.083, C23 1.330
C19: H6 1.085, C8 1.504, H9 1.089, H13 1.089
O20: C8 1.211
C23: C18 1.330, H27 1.080, H28 1.081
N24: C10 1.375, H11 1.008, C17 1.434
C26: C2 1.505, H4 1.090, H5 1.090, H25 1.085

Double bonds: C2=O16, C8=O20, C10=C12, C18=C23

SMILES: C=C[C@@H](N/C=C\CC(C)=O)C(C)=O

Atoms in the order of the SMILES: C23, C18, C17, N24, C10, C12, C1, C2, C26, O16, C8, C19, O20